Calculated positions (Å), relaxed molecules. Atoms in the order of the SMILES, hydrogens last

| atom | x (Å) | y (Å) | z (Å) |
| --- | --- | --- | --- |
| C1 | -3.196 | 0.875 | -0.019 |
| C2 | -2.490 | -0.241 | -0.169 |
| O3 | -1.148 | -0.417 | 0.050 |
| C4 | -0.392 | 0.691 | 0.346 |
| Br5 | -0.630 | 1.258 | 2.235 |
| C6 | 1.054 | 0.406 | 0.166 |
| C7 | 1.521 | -0.777 | -0.212 |
| C8 | 2.980 | -1.035 | -0.386 |
| F9 | 3.398 | -2.008 | 0.433 |
| F10 | 3.731 | 0.042 | -0.144 |
| F11 | 3.249 | -1.437 | -1.635 |
| H12 | -2.786 | 1.804 | 0.343 |
| H13 | -4.248 | 0.837 | -0.251 |
| H14 | -2.927 | -1.173 | -0.492 |
| H15 | -0.713 | 1.564 | -0.221 |
| H16 | 1.722 | 1.231 | 0.367 |
| H17 | 0.875 | -1.619 | -0.411 |

Bonds of each atom but hydrogen, with their lengths:
C1: C2 1.329, H12 1.078, H13 1.078
C2: C1 1.329, O3 1.371, H14 1.079
O3: C2 1.371, C4 1.374
C4: O3 1.374, Br5 1.987, C6 1.485, H15 1.089
Br5: C4 1.987
C6: C4 1.485, C7 1.327, H16 1.080
C7: C6 1.327, C8 1.492, H17 1.080
C8: C7 1.492, F9 1.339, F10 1.335, F11 1.339
F9: C8 1.339
F10: C8 1.335
F11: C8 1.339

Double bonds: C1=C2, C6=C7

SMILES: C=CO[C@@H](Br)/C=C/C(F)(F)F

| atom | x (Å) | y (Å) | z (Å) |
| --- | --- | --- | --- |
| O1 | 0.382 | 1.478 | 2.021 |
| N2 | -0.020 | 0.208 | 1.560 |
| C3 | -0.005 | 0.156 | 0.281 |
| C4 | 0.414 | 1.310 | -0.588 |
| C5 | 1.916 | 1.435 | -0.640 |
| F6 | 2.259 | 2.477 | -1.440 |
| F7 | 2.452 | 0.314 | -1.200 |
| C8 | -0.442 | -1.095 | -0.375 |
| C9 | -1.065 | -2.201 | 0.416 |
| C10 | -1.928 | -1.366 | -0.483 |
| H11 | 0.309 | 1.376 | 2.972 |
| H12 | 0.056 | 1.163 | -1.605 |
| H13 | 0.014 | 2.242 | -0.193 |
| H14 | 2.378 | 1.580 | 0.333 |
| H15 | 0.155 | -1.369 | -1.233 |
| H16 | -1.154 | -2.049 | 1.479 |
| H17 | -0.843 | -3.209 | 0.105 |
| H18 | -2.584 | -0.650 | -0.011 |
| H19 | -2.294 | -1.800 | -1.400 |

Bonds of each atom but hydrogen, with their lengths:
O1: N2 1.410, H11 0.959
N2: O1 1.410, C3 1.280
C3: N2 1.280, C4 1.504, C8 1.479
C4: C3 1.504, C5 1.508, H12 1.088, H13 1.088
C5: C4 1.508, F6 1.358, F7 1.363, H14 1.087
F6: C5 1.358
F7: C5 1.363
C8: C3 1.479, C9 1.496, C10 1.514, H15 1.081
C9: C8 1.496, C10 1.500, H16 1.077, H17 1.078
C10: C8 1.514, C9 1.500, H18 1.080, H19 1.079

Double bond: N2=C3

SMILES: O/N=C(\CC(F)F)C1CC1

| atom | x (Å) | y (Å) | z (Å) |
| --- | --- | --- | --- |
| C1 | 0.279 | 3.561 | -0.728 |
| O2 | -0.060 | 2.370 | -1.434 |
| N3 | 0.138 | 1.274 | -0.605 |
| C4 | -0.961 | 0.879 | 0.103 |
| O5 | -1.914 | 1.575 | 0.361 |
| N6 | -0.879 | -0.422 | 0.630 |
| C7 | -0.010 | -1.420 | 0.285 |
| O8 | 0.917 | -1.320 | -0.485 |
| O9 | -0.340 | -2.544 | 0.931 |
| C10 | 0.523 | -3.654 | 0.655 |
| H11 | 0.114 | 4.367 | -1.436 |
| H12 | -0.372 | 3.685 | 0.135 |
| H13 | 1.324 | 3.538 | -0.421 |
| H14 | 0.712 | 0.554 | -1.026 |
| H15 | -1.644 | -0.658 | 1.241 |
| H16 | 0.099 | -4.487 | 1.202 |
| H17 | 1.530 | -3.440 | 1.002 |
| H18 | 0.543 | -3.861 | -0.411 |

Bonds of each atom but hydrogen, with their lengths:
C1: O2 1.425, H11 1.085, H12 1.088, H13 1.089
O2: C1 1.425, N3 1.388
N3: O2 1.388, C4 1.366, H14 1.012
C4: N3 1.366, O5 1.208, N6 1.406
O5: C4 1.208
N6: C4 1.406, C7 1.368, H15 1.007
C7: N6 1.368, O8 1.209, O9 1.338
O8: C7 1.209
O9: C7 1.338, C10 1.433
C10: O9 1.433, H16 1.083, H17 1.086, H18 1.086

Double bonds: C4=O5, C7=O8

SMILES: CONC(=O)NC(=O)OC

| atom | x (Å) | y (Å) | z (Å) |
| --- | --- | --- | --- |
| C1 | 2.252 | 0.105 | -1.409 |
| C2 | 0.832 | 0.491 | -1.122 |
| O3 | 0.459 | 1.643 | -1.079 |
| C4 | -0.156 | -0.641 | -0.892 |
| C5 | -1.483 | -0.409 | -1.611 |
| O6 | -2.460 | -1.161 | -0.878 |
| C7 | -2.029 | -1.384 | 0.384 |
| O8 | -2.701 | -1.921 | 1.214 |
| C9 | -0.622 | -0.829 | 0.563 |
| C10 | -0.713 | 0.432 | 1.416 |
| C11 | 0.637 | 0.888 | 1.890 |
| O12 | 1.679 | 0.320 | 1.676 |
| O13 | 0.555 | 2.018 | 2.606 |
| H14 | 2.617 | -0.547 | -0.616 |
| H15 | 2.290 | -0.455 | -2.347 |
| H16 | 2.874 | 0.991 | -1.482 |
| H17 | 0.281 | -1.581 | -1.229 |
| H18 | -1.489 | -0.774 | -2.633 |
| H19 | -1.754 | 0.646 | -1.593 |
| H20 | -0.019 | -1.565 | 1.090 |
| H21 | -1.180 | 1.259 | 0.883 |
| H22 | -1.324 | 0.226 | 2.297 |
| H23 | 1.455 | 2.247 | 2.869 |

Bonds of each atom but hydrogen, with their lengths:
C1: C2 1.499, H14 1.090, H15 1.093, H16 1.085
C2: C1 1.499, O3 1.212, C4 1.520
O3: C2 1.212
C4: C2 1.520, C5 1.527, C9 1.539, H17 1.090
C5: C4 1.527, O6 1.434, H18 1.085, H19 1.089
O6: C5 1.434, C7 1.352
C7: O6 1.352, O8 1.195, C9 1.523
O8: C7 1.195
C9: C4 1.539, C7 1.523, C10 1.525, H20 1.088
C10: C9 1.525, C11 1.502, H21 1.089, H22 1.092
C11: C10 1.502, O12 1.206, O13 1.340
O12: C11 1.206
O13: C11 1.340, H23 0.965

Double bonds: C2=O3, C7=O8, C11=O12

SMILES: CC(=O)[C@@H]1COC(=O)[C@@H]1CC(=O)O

| atom | x (Å) | y (Å) | z (Å) |
| --- | --- | --- | --- |
| C1 | -2.971 | -3.208 | -1.426 |
| C2 | -2.014 | -2.192 | -0.871 |
| C3 | -0.636 | -2.345 | -1.026 |
| C4 | 0.253 | -1.423 | -0.491 |
| C5 | -0.220 | -0.316 | 0.218 |
| C6 | 0.691 | 0.640 | 0.771 |
| C7 | 1.454 | 1.440 | 1.264 |
| C8 | 2.388 | 2.448 | 1.763 |
| C9 | 3.094 | 3.149 | 0.604 |
| O10 | 2.181 | 3.798 | -0.256 |
| C11 | -1.600 | -0.154 | 0.374 |
| C12 | -2.479 | -1.081 | -0.166 |
| H13 | -3.182 | -3.983 | -0.688 |
| H14 | -3.918 | -2.746 | -1.699 |
| H15 | -2.560 | -3.693 | -2.309 |
| H16 | -0.255 | -3.195 | -1.576 |
| H17 | 1.317 | -1.553 | -0.621 |
| H18 | 1.844 | 3.187 | 2.351 |
| H19 | 3.129 | 1.981 | 2.412 |
| H20 | 3.753 | 3.923 | 0.991 |
| H21 | 3.700 | 2.423 | 0.055 |
| H22 | 1.548 | 3.138 | -0.551 |
| H23 | -1.974 | 0.702 | 0.918 |
| H24 | -3.545 | -0.940 | -0.039 |

Bonds of each atom but hydrogen, with their lengths:
C1: C2 1.502, H13 1.091, H14 1.088, H15 1.088
C2: C1 1.502, C3 1.395, C12 1.396
C3: C2 1.395, C4 1.388, H16 1.082
C4: C3 1.388, C5 1.397, H17 1.080
C5: C4 1.397, C6 1.432, C11 1.398
C6: C5 1.432, C7 1.210
C7: C6 1.210, C8 1.462
C8: C7 1.462, C9 1.527, H18 1.090, H19 1.090
C9: C8 1.527, O10 1.412, H20 1.088, H21 1.093
O10: C9 1.412, H22 0.961
C11: C5 1.398, C12 1.387, H23 1.081
C12: C2 1.396, C11 1.387, H24 1.083

Triple bond: C6#C7
Aromatic bonds: C2:C3, C2:C12, C3:C4, C4:C5, C5:C11, C11:C12

SMILES: Cc1ccc(C#CCCO)cc1

| atom | x (Å) | y (Å) | z (Å) |
| --- | --- | --- | --- |
| O1 | 1.546 | 0.387 | 1.565 |
| C2 | 0.799 | -0.410 | 1.029 |
| C3 | -0.097 | -0.067 | -0.093 |
| C4 | -0.130 | 1.175 | -0.581 |
| C5 | -1.001 | 1.618 | -1.701 |
| O6 | -1.779 | 0.532 | -2.161 |
| C7 | 0.762 | -1.839 | 1.518 |
| O8 | 1.649 | -2.038 | 2.576 |
| H9 | -0.726 | -0.841 | -0.510 |
| H10 | 0.515 | 1.926 | -0.137 |
| H11 | -1.635 | 2.437 | -1.347 |
| H12 | -0.368 | 2.019 | -2.500 |
| H13 | -2.343 | 0.843 | -2.870 |
| H14 | 1.004 | -2.492 | 0.673 |
| H15 | -0.266 | -2.069 | 1.818 |
| H16 | 2.066 | -1.178 | 2.724 |

Bonds of each atom but hydrogen, with their lengths:
O1: C2 1.217
C2: O1 1.217, C3 1.476, C7 1.511
C3: C2 1.476, C4 1.335, H9 1.081
C4: C3 1.335, C5 1.486, H10 1.085
C5: C4 1.486, O6 1.413, H11 1.095, H12 1.095
O6: C5 1.413, H13 0.958
C7: C2 1.511, O8 1.395, H14 1.095, H15 1.095
O8: C7 1.395, H16 0.967

Double bonds: O1=C2, C3=C4

SMILES: O=C(/C=C/CO)CO

| atom | x (Å) | y (Å) | z (Å) |
| --- | --- | --- | --- |
| C1 | -2.497 | 0.727 | 2.440 |
| C2 | -1.233 | 0.933 | 1.657 |
| O3 | -0.286 | 0.180 | 1.770 |
| C4 | -1.207 | 2.116 | 0.717 |
| C5 | -0.107 | 2.011 | -0.323 |
| C6 | -0.324 | 0.765 | -1.166 |
| O7 | -1.450 | 0.372 | -1.433 |
| N8 | 0.805 | 0.155 | -1.588 |
| C9 | 0.775 | -1.191 | -2.139 |
| C10 | 1.783 | -2.089 | -1.433 |
| C11 | 1.613 | -2.139 | 0.079 |
| O12 | 2.129 | -0.962 | 0.692 |
| H13 | -2.340 | -0.003 | 3.227 |
| H14 | -3.261 | 0.362 | 1.750 |
| H15 | -2.857 | 1.669 | 2.852 |
| H16 | -1.085 | 3.015 | 1.328 |
| H17 | -2.180 | 2.188 | 0.235 |
| H18 | -0.141 | 2.878 | -0.982 |
| H19 | 0.875 | 1.989 | 0.148 |
| H20 | 1.649 | 0.404 | -1.100 |
| H21 | -0.239 | -1.565 | -2.006 |
| H22 | 0.978 | -1.167 | -3.211 |
| H23 | 2.802 | -1.759 | -1.648 |
| H24 | 1.682 | -3.098 | -1.839 |
| H25 | 0.558 | -2.266 | 0.335 |
| H26 | 2.158 | -2.997 | 0.475 |
| H27 | 1.404 | -0.531 | 1.158 |

Bonds of each atom but hydrogen, with their lengths:
C1: C2 1.501, H13 1.085, H14 1.092, H15 1.089
C2: C1 1.501, O3 1.215, C4 1.511
O3: C2 1.215
C4: C2 1.511, C5 1.517, H16 1.094, H17 1.088
C5: C4 1.517, C6 1.520, H18 1.090, H19 1.089
C6: C5 1.520, O7 1.222, N8 1.351
O7: C6 1.222
N8: C6 1.351, C9 1.455, H20 1.006
C9: N8 1.455, C10 1.523, H21 1.089, H22 1.091
C10: C9 1.523, C11 1.522, H23 1.092, H24 1.092
C11: C10 1.522, O12 1.424, H25 1.093, H26 1.091
O12: C11 1.424, H27 0.964

Double bonds: C2=O3, C6=O7

SMILES: CC(=O)CCC(=O)NCCCO

| atom | x (Å) | y (Å) | z (Å) |
| --- | --- | --- | --- |
| C1 | 1.143 | -0.595 | -1.660 |
| O2 | 1.079 | -1.028 | -0.302 |
| C3 | 0.066 | -0.465 | 0.458 |
| C4 | -1.346 | -0.631 | -0.117 |
| C5 | -1.749 | 0.230 | -1.308 |
| N6 | -1.747 | 1.569 | -1.102 |
| O7 | -2.130 | -0.277 | -2.347 |
| O8 | 0.256 | 0.902 | 0.703 |
| C9 | 1.526 | 1.302 | 1.223 |
| C10 | 0.130 | -1.264 | 1.784 |
| F11 | -0.293 | -2.515 | 1.613 |
| F12 | -0.647 | -0.693 | 2.707 |
| F13 | 1.366 | -1.319 | 2.278 |
| H14 | 2.090 | -0.962 | -2.041 |
| H15 | 0.325 | -1.012 | -2.244 |
| H16 | 1.122 | 0.494 | -1.724 |
| H17 | -1.468 | -1.666 | -0.425 |
| H18 | -2.053 | -0.425 | 0.687 |
| H19 | -1.960 | 2.152 | -1.891 |
| H20 | -1.224 | 1.943 | -0.331 |
| H21 | 2.330 | 0.742 | 0.752 |
| H22 | 1.624 | 2.357 | 0.989 |
| H23 | 1.563 | 1.161 | 2.301 |

Bonds of each atom but hydrogen, with their lengths:
C1: O2 1.427, H14 1.085, H15 1.088, H16 1.091
O2: C1 1.427, C3 1.386
C3: O2 1.386, C4 1.534, O8 1.402, C10 1.549
C4: C3 1.534, C5 1.524, H17 1.087, H18 1.090
C5: C4 1.524, N6 1.355, O7 1.217
N6: C5 1.355, H19 1.004, H20 1.004
O7: C5 1.217
O8: C3 1.402, C9 1.429
C9: O8 1.429, H21 1.087, H22 1.085, H23 1.088
C10: C3 1.549, F11 1.332, F12 1.335, F13 1.332
F11: C10 1.332
F12: C10 1.335
F13: C10 1.332

Double bond: C5=O7

SMILES: COC(CC(N)=O)(OC)C(F)(F)F